Isomers (calculated, gas phase, 298.15 K, ±0.9 kJ/mol):

C7H9BrO3

isomer: enthalpy above the lowest of these (kJ/mol)
COC(=O)[C@H]1CC[C@H](Br)C1=O: 0
COC(=O)[C@H]1CC[C@@H](Br)C1=O: 3

C7H12BNO3

CCC#C[C@]1(N)OC[C@H]1B(O)O: 0
CCC#C[C@]1(N)OC[C@@H]1B(O)O: 3

C15H25N3O3S2

CC(C)CCO[C@H]1[C@H]2S[C@H]2N[C@H]1OC(=O)[C@@]12CCN[C@@H]1SNC2: 0
CC(C)CCO[C@H]1[C@H]2S[C@H]2N[C@H]1OC(=O)[C@]12CCN[C@H]1SNC2: 4
CC(C)CCO[C@H]1[C@H]2S[C@H]2N[C@@H]1OC(=O)[C@@]12CCN[C@H]1SNC2: 72
CC(C)CCO[C@H]1[C@H]2S[C@H]2N[C@@H]1OC(=O)[C@]12CCN[C@@H]1SNC2: 86

C8H11FO2

C=CO[C@H](/C=C/C(C)=O)CF: 0
C=CO[C@H](/C=C\C(C)=O)CF: 1